Electron affinities of radicals (computed, isolated molecules, 298.15 K, ±1.8 kJ/mol):

radical: anion; electron affinity (kJ/mol)
C#CCNCC[NH]: C#CCNCC[NH-]; 100
C#CC[N]CCN: C#CC[N-]CCN; 123
Cc1cc2ccc([S])cc2o1: Cc1cc2ccc([S-])cc2o1; 220
[C]#CCNCCN: [C-]#CCNCCN; 295